Bond lengths and angles, computed (gas phase, atoms numbered as in the SMILES, hydrogens last)

**CO/C=N\OC(=O)CCCO**

bond,length (Å)
C1-O2,1.430
O2-C3,1.326
C3=N4,1.276
N4-O5,1.407
O5-C6,1.378
C6=O7,1.197
C6-C8,1.506
C8-C9,1.533
C9-C10,1.520
C10-O11,1.416

angle,value (degrees)
C1-O2-C3,114.4
O2-C3-N4,125.1
C3-N4-O5,110.0
N4-O5-C6,114.9
O5-C6-O7,116.0
O5-C6-C8,120.1
O7-C6-C8,124.0
C6-C8-C9,111.0
C8-C9-C10,113.6
C9-C10-O11,112.4

**CC[C@H]1CNC[C@H](S)[C@@]1(CCn1nccn1)Nc1ncsn1**

bond,length (Å)
C1-C2,1.525
C2-C3,1.533
C3-C4,1.529
C4-N5,1.454
N5-C6,1.453
C6-C7,1.521
C7-S8,1.828
C7-C9,1.554
C9-C10,1.536
C10-C11,1.525
C11-N12,1.450
N12:N13,1.323
N13:C14,1.336
C14:C15,1.395
C15:N16,1.336
C9-N17,1.466
N17-C18,1.356
C18:N19,1.382
N19:C20,1.302
C20:S21,1.703
S21:N22,1.653
C9-C3,1.552
N16:N12,1.322
N22:C18,1.320

angle,value (degrees)
C1-C2-C3,112.5
C2-C3-C4,109.5
C2-C3-C9,114.6
C4-C3-C9,111.0
C3-C4-N5,110.9
C4-N5-C6,110.6
N5-C6-C7,108.4
C6-C7-S8,107.1
C6-C7-C9,110.9
S8-C7-C9,112.8
C7-C9-C10,111.2
C7-C9-N17,109.9
C7-C9-C3,108.4
C10-C9-N17,111.2

**NC(=O)c1ccc([N+](=O)[O-])cc1CO**

bond,length (Å)
N1-C2,1.356
C2=O3,1.221
C2-C4,1.498
C4:C5,1.396
C5:C6,1.387
C6:C7,1.383
C7-N8,1.471
N8=O9,1.222
N8-O10,1.221
C7:C11,1.385
C11:C12,1.392
C12-C13,1.512
C13-O14,1.409
C12:C4,1.404

angle,value (degrees)
N1-C2-O3,121.8
N1-C2-C4,115.4
O3-C2-C4,122.7
C2-C4-C5,119.2
C2-C4-C12,120.3
C5-C4-C12,120.5
C4-C5-C6,120.9
C5-C6-C7,117.8
C6-C7-N8,118.7
C6-C7-C11,122.5
N8-C7-C11,118.8
C7-N8-O9,117.4
C7-N8-O10,117.6
O9-N8-O10,125.0

**CC(=O)ON(CO)C(=O)O**

bond,length (Å)
C1-C2,1.492
C2=O3,1.195
C2-O4,1.382
O4-N5,1.388
N5-C6,1.443
C6-O7,1.398
N5-C8,1.373
C8=O9,1.201
C8-O10,1.350

angle,value (degrees)
C1-C2-O3,127.6
C1-C2-O4,108.9
O3-C2-O4,123.5
C2-O4-N5,113.2
O4-N5-C6,114.7
O4-N5-C8,113.9
C6-N5-C8,127.2
N5-C6-O7,114.0
N5-C8-O9,125.0
N5-C8-O10,110.5
O9-C8-O10,124.4

**CCN1CC[C@H](c2ccccc2)C1**

bond,length (Å)
C1-C2,1.517
C2-N3,1.451
N3-C4,1.456
C4-C5,1.522
C5-C6,1.553
C6-C7,1.506
C7:C8,1.392
C8:C9,1.393
C9:C10,1.388
C10:C11,1.393
C11:C12,1.388
C6-C13,1.542
C13-N3,1.458
C12:C7,1.398

angle,value (degrees)
C1-C2-N3,112.3
C2-N3-C4,112.8
C2-N3-C13,113.6
C4-N3-C13,103.5
N3-C4-C5,102.9
C4-C5-C6,104.1
C5-C6-C7,112.8
C5-C6-C13,103.3
C7-C6-C13,113.3
C6-C7-C8,120.9
C6-C7-C12,120.5
C8-C7-C12,118.6
C7-C8-C9,120.9
C8-C9-C10,120.0

**C=CCCC(O)(O)C(C)(C)C**

bond,length (Å)
C1=C2,1.334
C2-C3,1.498
C3-C4,1.533
C4-C5,1.529
C5-O6,1.410
C5-O7,1.417
C5-C8,1.552
C8-C9,1.528
C8-C10,1.529
C8-C11,1.532

angle,value (degrees)
C1-C2-C3,124.4
C2-C3-C4,114.5
C3-C4-C5,114.5
C4-C5-O6,111.6
C4-C5-O7,105.2
C4-C5-C8,113.7
O6-C5-O7,109.6
O6-C5-C8,105.8
O7-C5-C8,111.0
C5-C8-C9,110.7
C5-C8-C10,110.6
C5-C8-C11,109.1
C9-C8-C10,109.4
C9-C8-C11,108.5